**Conformers, calculated (gas phase, atoms numbered as in the SMILES, hydrogens last, ±0.4 kJ/mol)**

**C=CCc1ccc(C=C)o1**

conformer,shape,relative energy (kJ/mol)
1,C1-C2-C3-C4 -4°; C2-C3-C4-C5 104°; C6-C7-C8-C9 179°,0.0
2,C1-C2-C3-C4 119°; C2-C3-C4-C5 115°; C6-C7-C8-C9 -179°,0.1
3,C1-C2-C3-C4 -125°; C2-C3-C4-C5 113°; C6-C7-C8-C9 -179°,0.7
4,C1-C2-C3-C4 -5°; C2-C3-C4-C5 103°; C6-C7-C8-C9 -2°,5.8
5,C1-C2-C3-C4 -125°; C2-C3-C4-C5 112°; C6-C7-C8-C9 -3°,6.6

**CC(=O)N1CCCCS[C@@H]1[C@@H](C)CN(C)[C@@]1(NN)[C@@H](Cl)C[C@@]1(S)Br**

conformer,shape,relative energy (kJ/mol)
1,C1-C2-N4-C5 12°; S9-C10-C11-C12 163°; C10-C11-C13-N14 170°; C11-C13-N14-C15 111°; C13-N14-C16-N17 56°,0.0
2,C1-C2-N4-C5 -174°; S9-C10-C11-C12 49°; C10-C11-C13-N14 -178°; C11-C13-N14-C15 93°; C13-N14-C16-N17 -176°,5.4
3,C1-C2-N4-C5 12°; S9-C10-C11-C12 -53°; C10-C11-C13-N14 60°; C11-C13-N14-C15 -96°; C13-N14-C16-N17 -159°; hydrogen bond N18-H···O3 2.26 Å,11.1
4,C1-C2-N4-C5 -174°; S9-C10-C11-C12 -56°; C10-C11-C13-N14 66°; C11-C13-N14-C15 69°; C13-N14-C16-N17 47°,20.1
5,C1-C2-N4-C5 11°; S9-C10-C11-C12 59°; C10-C11-C13-N14 -80°; C11-C13-N14-C15 84°; C13-N14-C16-N17 78°; hydrogen bond N18-H···N14 2.29 Å,26.3